Conformers (computed, isolated molecules, atoms numbered as in the SMILES, hydrogens last, machine-learned potential, ±0.004 eV):

CC(C)(C)c1cccc(/C=C\CC=O)c1

| conformer | shape | relative energy (eV) |
| --- | --- | --- |
| 1 | C1-C2-C5-C6 -176°; C8-C9-C10-C11 -139°; C10-C11-C12-C13 -106°; C11-C12-C13-O14 126° | 0.000 |
| 2 | C1-C2-C5-C6 4°; C8-C9-C10-C11 -134°; C10-C11-C12-C13 -103°; C11-C12-C13-O14 12° | 0.007 |
| 3 | C1-C2-C5-C6 3°; C8-C9-C10-C11 -141°; C10-C11-C12-C13 145°; C11-C12-C13-O14 4° | 0.023 |
| 4 | C1-C2-C5-C6 179°; C8-C9-C10-C11 37°; C10-C11-C12-C13 -102°; C11-C12-C13-O14 119° | 0.024 |
| 5 | C1-C2-C5-C6 0°; C8-C9-C10-C11 46°; C10-C11-C12-C13 -105°; C11-C12-C13-O14 8° | 0.040 |

O=C(O)/C=C/OCC1CC1

| conformer | shape | relative energy (eV) |
| --- | --- | --- |
| 1 | O1-C2-O3-H11 0°; O1-C2-C4-C5 0°; C4-C5-O6-C7 -1°; C5-O6-C7-C8 -179°; O6-C7-C8-C9 -82° | 0.000 |
| 2 | O1-C2-O3-H11 0°; O1-C2-C4-C5 -180°; C4-C5-O6-C7 2°; C5-O6-C7-C8 179°; O6-C7-C8-C9 152° | 0.013 |
| 3 | O1-C2-O3-H11 0°; O1-C2-C4-C5 0°; C4-C5-O6-C7 0°; C5-O6-C7-C8 -180°; O6-C7-C8-C9 -36° | 0.035 |
| 4 | O1-C2-O3-H11 0°; O1-C2-C4-C5 180°; C4-C5-O6-C7 0°; C5-O6-C7-C8 180°; O6-C7-C8-C9 -36° | 0.049 |
| 5 | O1-C2-O3-H11 0°; O1-C2-C4-C5 180°; C4-C5-O6-C7 -1°; C5-O6-C7-C8 -78°; O6-C7-C8-C9 -78° | 0.049 |

O=C(O)/C=C\OCC1CC1

| conformer | shape | relative energy (eV) |
| --- | --- | --- |
| 1 | O1-C2-O3-H11 180°; O1-C2-C4-C5 -180°; C4-C5-O6-C7 -168°; C5-O6-C7-C8 -174°; O6-C7-C8-C9 -80° | 0.000 |
| 2 | O1-C2-O3-H11 -180°; O1-C2-C4-C5 -180°; C4-C5-O6-C7 153°; C5-O6-C7-C8 -75°; O6-C7-C8-C9 -146° | 0.003 |
| 3 | O1-C2-O3-H11 0°; O1-C2-C4-C5 0°; C4-C5-O6-C7 -169°; C5-O6-C7-C8 82°; O6-C7-C8-C9 -159° | 0.021 |
| 4 | O1-C2-O3-H11 0°; O1-C2-C4-C5 0°; C4-C5-O6-C7 175°; C5-O6-C7-C8 170°; O6-C7-C8-C9 81° | 0.031 |

C=CO[C@H](/C=C/Cc1ccccc1)c1ccco1

| conformer | shape | relative energy (eV) |
| --- | --- | --- |
| 1 | C1-C2-O3-C4 8°; C2-O3-C4-C5 -82°; O3-C4-C5-C6 -7°; C5-C6-C7-C8 3°; C6-C7-C8-C9 -91° | 0.000 |
| 2 | C1-C2-O3-C4 8°; C2-O3-C4-C5 -82°; O3-C4-C5-C6 -7°; C5-C6-C7-C8 -115°; C6-C7-C8-C9 62° | 0.019 |
| 3 | C1-C2-O3-C4 -2°; C2-O3-C4-C5 -166°; O3-C4-C5-C6 4°; C5-C6-C7-C8 1°; C6-C7-C8-C9 91° | 0.031 |
| 4 | C1-C2-O3-C4 0°; C2-O3-C4-C5 -77°; O3-C4-C5-C6 134°; C5-C6-C7-C8 -113°; C6-C7-C8-C9 51° | 0.038 |
| 5 | C1-C2-O3-C4 -1°; C2-O3-C4-C5 -167°; O3-C4-C5-C6 1°; C5-C6-C7-C8 -119°; C6-C7-C8-C9 -117° | 0.048 |